## Computed tautomeric equilibria (isolated molecules, 298.15 K, from a machine-learned potential, ±0.2 kcal/mol)

| tautomer A | tautomer B | ΔH (A to B) (kcal/mol) | ΔG (A to B) (kcal/mol) |
| --- | --- | --- | --- |
| O=NCC[SiH3] | ON=CC[SiH3] | -16.5 | -16.3 |